Computed bonds broken and formed (isolated molecules, 298.15 K, bond dissociation enthalpies in kJ/mol, from a machine-learned potential, ±2 kJ/mol)

CC(C)C1C2C=CC=CC21 + O → CC(C)(O)C1C2C=CC=CC21 + [H][H]: ΔH 66 kJ/mol
  broken: C-H in CC(C)C1C2C=CC=CC21 400, O-H in O 496
  formed: C-O in CC(C)(O)C1C2C=CC=CC21 395, H-H in [H][H] 435